# Acidities (computed, isolated molecules, 298.15 K, machine-learned potential, ±2 kJ/mol)

## CCC(C)CC(N)=O

ion formed: atom | deprotonation enthalpy (kJ/mol)
CCC(C)CC([NH-])=O: N | 1505
CCC(C)[CH-]C(N)=O: C | 1565

## C#Cc1ncco1

[C-]#Cc1ncco1: C | 1517

## C=C(C)CC(O)C(O)C(=O)OC

C=C(C)CC(O)C([O-])C(=O)OC: O | 1481
C=C(C)CC([O-])C(O)C(=O)OC: O | 1484
C=C(C)CC(O)[C-](O)C(=O)OC: C | 1516

## O=C(O)CCCCCS

O=C([O-])CCCCCS: O | 1429
O=C(O)CCCCC[S-]: S | 1470
O=C(O)[CH-]CCCCS: C | 1528